Relaxed molecules, computed positions (Å). Atoms in the order of the SMILES, hydrogens last

11
C5H4N2
N 2.741 -0.582 1.253
C 1.793 -0.109 0.790
C 0.597 0.456 0.222
C -0.732 0.097 0.822
C -0.343 -0.490 -0.506
C -0.983 0.003 -1.697
N -1.501 0.419 -2.644
H 0.708 1.445 -0.197
H -1.488 0.866 0.822
H -0.731 -0.573 1.667
H -0.059 -1.530 -0.532

SMILES: N#C[C@@H]1C[C@H]1C#N

---

16
C6H7NO2
N 0.676 1.038 -3.269
C 0.767 0.221 -2.186
O 1.434 -0.796 -2.186
C -0.018 0.671 -1.005
C -0.008 -0.052 0.124
C -0.759 0.342 1.297
C -0.822 -0.322 2.470
C -0.127 -1.582 2.761
O -0.224 -2.141 3.833
H 0.141 1.883 -3.253
H 1.192 0.794 -4.094
H -0.596 1.585 -1.071
H 0.589 -0.954 0.125
H -1.322 1.264 1.208
H -1.420 0.067 3.282
H 0.496 -2.016 1.965

SMILES: NC(=O)/C=C/C=C\C=O

---

25
C12H11BrO
Br 3.186 2.189 0.562
C 1.530 1.116 0.588
C 0.507 1.771 -0.338
C -0.823 1.074 -0.218
C -1.714 1.433 0.794
C -2.923 0.765 0.945
C -3.257 -0.274 0.083
C -2.374 -0.640 -0.928
C -1.165 0.030 -1.076
C 1.833 -0.286 0.250
C 1.845 -1.422 0.993
C 2.186 -2.484 0.095
C 2.356 -1.906 -1.118
O 2.142 -0.565 -1.046
H 1.199 1.158 1.622
H 0.415 2.820 -0.062
H 0.878 1.723 -1.360
H -1.460 2.247 1.463
H -3.605 1.058 1.731
H -4.197 -0.794 0.199
H -2.628 -1.446 -1.602
H -0.477 -0.261 -1.858
H 1.632 -1.490 2.044
H 2.291 -3.529 0.323
H 2.619 -2.287 -2.086

SMILES: Br[C@@H](Cc1ccccc1)c1ccco1

---

24
C13H9FO
O 1.126 -1.347 3.925
C 2.039 -1.250 3.137
C 1.888 -0.809 1.734
C 3.009 -0.747 0.914
C 2.871 -0.338 -0.408
C 1.618 0.009 -0.897
C 0.479 -0.052 -0.081
C -0.850 0.317 -0.613
C -1.217 -0.019 -1.918
C -2.466 0.320 -2.422
C -3.345 1.004 -1.603
F -4.554 1.336 -2.082
C -3.021 1.354 -0.305
C -1.769 1.005 0.183
C 0.631 -0.466 1.239
H 3.073 -1.493 3.439
H 3.980 -1.018 1.309
H 3.735 -0.278 -1.053
H 1.521 0.351 -1.918
H -0.529 -0.573 -2.542
H -2.764 0.056 -3.426
H -3.736 1.894 0.299
H -1.496 1.289 1.189
H -0.223 -0.548 1.897

SMILES: O=Cc1cccc(-c2ccc(F)cc2)c1